# Calculated isomers (gas phase, 298.15 K, from a machine-learned potential, ±0.3 kcal/mol)

## C12H12N4O2S

isomer: enthalpy above the lowest of these (kcal/mol)
Cc1nnc(/C=C\C(=O)O)nc1CCc1cncs1: 2.9
Cc1nnc(/C=C/C(=O)O)nc1CCc1cncs1: 0.0

## C11H18N4O2S2

OCC[C@]12CC[C@H](Sc3nnno3)[C@@H]1CCNCS2: 4.8
OCC[C@]12CC[C@@H](Sc3nnno3)[C@@H]1CCNCS2: 1.5
OCC[C@]12CC[C@H](Sc3nnno3)[C@H]1CCNCS2: 0.4
OCC[C@]12CC[C@@H](Sc3nnno3)[C@H]1CCNCS2: 0.0

## C16H20S

C(=C/[C@H]1C[C@@H]2CC[C@@H]2CCS1)/c1ccccc1: 4.0
C(=C/[C@H]1C[C@H]2CC[C@H]2CCS1)/c1ccccc1: 2.1
C(=C/[C@H]1C[C@H]2CC[C@@H]2CCS1)/c1ccccc1: 0.1
C(=C/[C@H]1C[C@@H]2CC[C@H]2CCS1)/c1ccccc1: 0.0